Computed bond strengths of CC(=O)CC(N)CC#N (isolated molecules, 298.15 K, ±0.02 eV):

{"bond": "C-C", "radicals_formed": "CC(=O)C[CH]N + [CH2]C#N", "bond_dissociation_enthalpy_ev": 3.345}
{"bond": "C-C", "radicals_formed": "[CH2]C(C)=O + N#CC[CH]N", "bond_dissociation_enthalpy_ev": 3.423}
{"bond": "C-C", "radicals_formed": "acetyl radical, C[C]=O + [CH2]C(N)CC#N", "bond_dissociation_enthalpy_ev": 3.699}
{"bond": "C-C", "radicals_formed": "methyl radical, [CH3] + N#CCC(N)C[C]=O", "bond_dissociation_enthalpy_ev": 3.731}
{"bond": "C-N", "radicals_formed": "CC(=O)C[CH]CC#N + amino radical, [NH2]", "bond_dissociation_enthalpy_ev": 3.817}
{"bond": "C-H", "radicals_formed": "CC(=O)C[C](N)CC#N + hydrogen atom, [H]", "bond_dissociation_enthalpy_ev": 4.001}
{"bond": "C-H", "radicals_formed": "CC(=O)CC(N)[CH]C#N + hydrogen atom, [H]", "bond_dissociation_enthalpy_ev": 4.076}
{"bond": "C-H", "radicals_formed": "CC(=O)[CH]C(N)CC#N + hydrogen atom, [H]", "bond_dissociation_enthalpy_ev": 4.087}
{"bond": "C-H", "radicals_formed": "[CH2]C(=O)CC(N)CC#N + hydrogen atom, [H]", "bond_dissociation_enthalpy_ev": 4.187}
{"bond": "N-H", "radicals_formed": "CC(=O)CC([NH])CC#N + hydrogen atom, [H]", "bond_dissociation_enthalpy_ev": 4.391}
{"bond": "C-C", "radicals_formed": "[CH2]C(N)CC(C)=O + [C]#N", "bond_dissociation_enthalpy_ev": 5.292}